## Computed conformers (isolated molecules, atoms numbered as in the SMILES, hydrogens last, from a machine-learned potential, ±0.004 eV)

### CC(=O)N[C@H]1CN(Cl)CCO1

conformer	shape	ΔE (eV)
1	C1-C2-N4-C5 176°; C2-N4-C5-C6 90°; N4 on C5 equatorial; Cl8 on N7 equatorial	0.000
2	C1-C2-N4-C5 -18°; C2-N4-C5-C6 165°; N4 on C5 equatorial; Cl8 on N7 equatorial	0.019
3	C1-C2-N4-C5 -17°; C2-N4-C5-C6 165°; N4 on C5 equatorial; Cl8 on N7 axial	0.079
4	C1-C2-N4-C5 174°; C2-N4-C5-C6 83°; N4 on C5 equatorial; Cl8 on N7 axial	0.079
5	C1-C2-N4-C5 -170°; C2-N4-C5-C6 -54°; N4 on C5 equatorial; Cl8 on N7 equatorial	0.098

### CC(=O)N[C@H]1CN(NC(C)=O)CCO1

conformer	shape	ΔE (eV)
1	C1-C2-N4-C5 178°; C2-N4-C5-C6 92°; C6-N7-N8-C9 62°; N7-N8-C9-C10 -178°; N4 on C5 equatorial; N8 on N7 equatorial	0.000
2	C1-C2-N4-C5 176°; C2-N4-C5-C6 86°; C6-N7-N8-C9 -100°; N7-N8-C9-C10 -14°; N4 on C5 equatorial; N8 on N7 equatorial	0.005
3	C1-C2-N4-C5 -165°; C2-N4-C5-C6 -57°; C6-N7-N8-C9 -105°; N7-N8-C9-C10 -13°; N4 on C5 equatorial; N8 on N7 equatorial	0.102
4	C1-C2-N4-C5 -17°; C2-N4-C5-C6 165°; C6-N7-N8-C9 -152°; N7-N8-C9-C10 -174°; N4 on C5 equatorial; N8 on N7 equatorial	0.115
5	C1-C2-N4-C5 -17°; C2-N4-C5-C6 164°; C6-N7-N8-C9 -84°; N7-N8-C9-C10 173°; N4 on C5 equatorial; N8 on N7 equatorial	0.117